## Bond dissociation enthalpy by substituent, calculated (gas phase, 298.15 K, ±0.5 kcal/mol)

substituent	molecule	product	bond dissociation enthalpy (kcal/mol)
dihydroxyboryl	C=C(C)C(CB(O)O)OC(C)=O	[CH2]C(=O)OC(CB(O)O)C(=C)C + [H]	98.7
H	C=C(C)C(C)OC(C)=O	[CH2]C(=O)OC(C)C(=C)C + [H]	98.5
isopropyl	C=C(C)C(CC(C)C)OC(C)=O	[CH2]C(=O)OC(CC(C)C)C(=C)C + [H]	98.5
carboxy	C=C(C)C(CC(=O)O)OC(C)=O	[CH2]C(=O)OC(CC(=O)O)C(=C)C + [H]	99.1
nitro	C=C(C)C(C[N+](=O)[O-])OC(C)=O	[CH2]C(=O)OC(C[N+](=O)[O-])C(=C)C + [H]	98.8
methoxycarbonyl	C=C(C)C(CC(=O)OC)OC(C)=O	[CH2]C(=O)OC(CC(=O)OC)C(=C)C + [H]	98.8

substituent	molecule	product	bond dissociation enthalpy (kcal/mol)
methoxycarbonyl	COC(=O)C(C)CN	COC(=O)C(C)[CH]N + [H]	92.3
hydroxymethyl	CC(CN)CO	CC([CH]N)CO + [H]	92.8
acetyl	CC(=O)C(C)CN	CC(=O)C(C)[CH]N + [H]	92.1
H	CCCN	CC[CH]N + [H]	92.3
methoxy	COC(C)CN	COC(C)[CH]N + [H]	92.1
fluoro	CC(F)CN	CC(F)[CH]N + [H]	91.7
amino	CC(N)CN	CC(N)[CH]N + [H]	92.1
benzyl	CC(CN)Cc1ccccc1	CC([CH]N)Cc1ccccc1 + [H]	91.9
trifluoromethyl	CC(CN)C(F)(F)F	CC([CH]N)C(F)(F)F + [H]	91.5
acetamido	CC(=O)NC(C)CN	CC(=O)NC(C)[CH]N + [H]	91.9
acetoxy	CC(=O)OC(C)CN	CC(=O)OC(C)[CH]N + [H]	90.4
phenyl	CC(CN)c1ccccc1	CC([CH]N)c1ccccc1 + [H]	91.6
chloro	CC(Cl)CN	CC(Cl)[CH]N + [H]	90.1
methylthio	CSC(C)CN	CSC(C)[CH]N + [H]	90.5
formyl	CC(C=O)CN	CC([CH]N)C=O + [H]	91.6
methylsulfonyl	CC(CN)S(C)(=O)=O	CC([CH]N)S(C)(=O)=O + [H]	88.3
carboxy	CC(CN)C(=O)O	CC([CH]N)C(=O)O + [H]	93.1
tert-butyl	CC(CN)C(C)(C)C	CC([CH]N)C(C)(C)C + [H]	91.6
vinyl	C=CC(C)CN	C=CC(C)[CH]N + [H]	91.7
mercapto	CC(S)CN	CC(S)[CH]N + [H]	91.1

substituent	molecule	product	bond dissociation enthalpy (kcal/mol)
trifluoromethyl	N#Cc1cccc2ccc(C(F)(F)F)cc12	N#Cc1c[c]cc2ccc(C(F)(F)F)cc12 + [H]	113.7
carbamoyl	N#Cc1cccc2ccc(C(N)=O)cc12	N#Cc1c[c]cc2ccc(C(N)=O)cc12 + [H]	113.7
phenyl	N#Cc1cccc2ccc(-c3ccccc3)cc12	N#Cc1c[c]cc2ccc(-c3ccccc3)cc12 + [H]	113.6
cyano	N#Cc1ccc2cccc(C#N)c2c1	N#Cc1ccc2c[c]cc(C#N)c2c1 + [H]	113.8
dimethylamino	CN(C)c1ccc2cccc(C#N)c2c1	CN(C)c1ccc2c[c]cc(C#N)c2c1 + [H]	113.7
vinyl	C=Cc1ccc2cccc(C#N)c2c1	C=Cc1ccc2c[c]cc(C#N)c2c1 + [H]	113.6
amino	N#Cc1cccc2ccc(N)cc12	N#Cc1c[c]cc2ccc(N)cc12 + [H]	113.8
mercapto	N#Cc1cccc2ccc(S)cc12	N#Cc1c[c]cc2ccc(S)cc12 + [H]	113.8
hydroxymethyl	N#Cc1cccc2ccc(CO)cc12	N#Cc1c[c]cc2ccc(CO)cc12 + [H]	113.6
nitro	N#Cc1cccc2ccc([N+](=O)[O-])cc12	N#Cc1c[c]cc2ccc([N+](=O)[O-])cc12 + [H]	113.8
acetoxy	CC(=O)Oc1ccc2cccc(C#N)c2c1	CC(=O)Oc1ccc2c[c]cc(C#N)c2c1 + [H]	113.7
hydroxy	N#Cc1cccc2ccc(O)cc12	N#Cc1c[c]cc2ccc(O)cc12 + [H]	113.8
carboxy	N#Cc1cccc2ccc(C(=O)O)cc12	N#Cc1c[c]cc2ccc(C(=O)O)cc12 + [H]	113.6
acetyl	CC(=O)c1ccc2cccc(C#N)c2c1	CC(=O)c1ccc2c[c]cc(C#N)c2c1 + [H]	113.6
methylthio	CSc1ccc2cccc(C#N)c2c1	CSc1ccc2c[c]cc(C#N)c2c1 + [H]	113.7
ethynyl	C#Cc1ccc2cccc(C#N)c2c1	C#Cc1ccc2c[c]cc(C#N)c2c1 + [H]	113.7
methoxy	COc1ccc2cccc(C#N)c2c1	COc1ccc2c[c]cc(C#N)c2c1 + [H]	113.8
bromo	N#Cc1cccc2ccc(Br)cc12	N#Cc1c[c]cc2ccc(Br)cc12 + [H]	113.8
cyclopropyl	N#Cc1cccc2ccc(C3CC3)cc12	N#Cc1c[c]cc2ccc(C3CC3)cc12 + [H]	113.6
H	1-cyanonaphthalene (N#Cc1cccc2ccccc12)	N#Cc1c[c]cc2ccccc12 + [H]	113.6